**Calculated acidities (isolated molecules, 298.15 K, from a machine-learned potential, ±2 kJ/mol)**

CC(=O)C=C(O)c1ccncc1:

ion formed	atom	deprotonation enthalpy (kJ/mol)
CC(=O)C=C([O-])c1ccncc1	O	1402.6

CCc1cc2cccc(CC)c2[nH]1:

ion formed	atom	deprotonation enthalpy (kJ/mol)
CCc1cc2cccc(CC)c2[n-]1	N	1455.9

C#CC1CC(=O)N(C(=O)O)C1:

ion formed	atom	deprotonation enthalpy (kJ/mol)
C#CC1CC(=O)N(C(=O)[O-])C1	O	1417.2
C#CC1[CH-]C(=O)N(C(=O)O)C1	C	1442.4
[C-]#CC1CC(=O)N(C(=O)O)C1	C	1522.9

CC(=O)C1CCSC(O)(S)O1:

ion formed	atom	deprotonation enthalpy (kJ/mol)
CC(=O)C1CCSC(O)([S-])O1	S	1374.5
CC(=O)C1CCSC([O-])(S)O1	O	1391.5
CC(=O)[C-]1CCSC(O)(S)O1	C	1488.5
[CH2-]C(=O)C1CCSC(O)(S)O1	C	1500.8

CN(C)C(=O)Cc1ccccc1:

ion formed	atom	deprotonation enthalpy (kJ/mol)
CN(C)C(=O)[CH-]c1ccccc1	C	1497.2

CC(=O)NC(N)C(=O)OCCO:

ion formed	atom	deprotonation enthalpy (kJ/mol)
CC(=O)[N-]C(N)C(=O)OCCO	N	1443.8
CC(=O)N[C-](N)C(=O)OCCO	C	1474.8
[CH2-]C(=O)NC(N)C(=O)OCCO	C	1497.3
CC(=O)NC(N)C(=O)OCC[O-]	O	1502.5
CC(=O)NC([NH-])C(=O)OCCO	N	1538.7

CCc1cccnc1C(C)=O:

ion formed	atom	deprotonation enthalpy (kJ/mol)
[CH2-]C(=O)c1ncccc1CC	C	1517.1

Nc1nc2ccc(Cl)cc2[nH]1:

ion formed	atom	deprotonation enthalpy (kJ/mol)
Nc1nc2ccc(Cl)cc2[n-]1	N	1398.9
[NH-]c1nc2ccc(Cl)cc2[nH]1	N	1443.0

CC(=O)C1CCCC(O)C1:

ion formed	atom	deprotonation enthalpy (kJ/mol)
[CH2-]C(=O)C1CCCC(O)C1	C	1479.6
CC(=O)[C-]1CCCC(O)C1	C	1520.6
CC(=O)C1CCCC([O-])C1	O	1533.3